Computed positions (Å), relaxed positions (Å), forces (eV/Å, ±0.009) and work on the way back, half of force times distance (eV), distorted molecules. Atoms in the order of the SMILES, hydrogens last

NC[C@H](C=O)/C=C/CC(=O)O

atom x y z x0 y0 z0 Fx Fy Fz work
N1 -2.839 0.998 -0.322 -2.845 0.976 -0.332 0.296 -1.939 -1.034 0.026
C2 -1.686 1.297 -1.243 -1.741 1.308 -1.229 -0.798 -0.383 3.507 0.044
C3 -0.726 0.122 -1.339 -0.765 0.140 -1.333 1.155 2.760 1.346 0.006
C4 -1.348 -0.995 -1.962 -1.411 -1.071 -1.974 -3.907 -3.207 -2.117 0.258
O5 -2.532 -1.066 -2.398 -2.544 -1.106 -2.390 3.036 0.642 1.129 -0.027
C6 -0.172 -0.252 0.041 -0.176 -0.251 -0.008 2.115 -0.521 -1.096 0.022
C7 1.143 -0.549 0.245 1.118 -0.506 0.182 -2.677 1.543 -4.405 0.205
C8 1.686 -0.937 1.468 1.691 -0.914 1.500 1.941 1.899 2.134 0.061
C9 2.871 0.010 1.890 2.863 -0.060 1.907 -5.189 -8.551 6.244 0.373
O10 3.424 0.753 1.291 3.416 0.756 1.219 4.763 7.106 -5.917 0.205
O11 3.237 -0.334 3.192 3.253 -0.334 3.169 0.743 0.915 -0.444 0.011
H12 -3.530 0.402 -0.817 -3.494 0.371 -0.815 0.869 0.410 0.374 0.010
H13 -3.350 1.808 -0.089 -3.350 1.813 -0.077 -0.267 1.229 0.242 0.005
H14 -1.211 2.150 -0.770 -1.206 2.162 -0.814 0.390 0.084 -0.296 0.008
H15 -2.067 1.538 -2.156 -2.069 1.577 -2.238 -0.626 0.783 -2.758 0.129
H16 0.103 0.482 -2.008 0.058 0.412 -2.003 -0.353 -0.603 0.601 0.031
H17 -0.760 -1.927 -2.023 -0.756 -1.958 -2.047 0.153 0.193 -0.032 -0.002
H18 -0.847 -0.371 0.850 -0.880 -0.328 0.813 -0.779 0.151 0.462 0.008
H19 1.800 -0.466 -0.641 1.819 -0.402 -0.638 -0.191 -0.038 0.617 -0.002
H20 0.956 -0.926 2.219 0.942 -0.879 2.290 -0.981 0.181 1.311 0.058
H21 2.014 -1.917 1.431 2.058 -1.944 1.470 1.239 -2.008 0.048 0.055
H22 4.050 0.211 3.344 4.014 0.233 3.346 -0.933 -0.651 0.079 0.010

Sum of the work: 1.492 eV. Energy above the relaxed shape: 1.417 eV

N#C[C@H]1C(=O)N[C@H]1C#N

atom x y z x0 y0 z0 Fx Fy Fz work
N1 -2.279 0.839 -1.659 -2.251 0.858 -1.672 3.408 -0.538 1.182 0.035
C2 -1.165 0.687 -1.264 -1.178 0.708 -1.269 -3.633 0.898 -1.366 0.036
C3 0.170 0.548 -0.741 0.164 0.520 -0.755 0.702 -0.729 -0.994 0.015
C4 0.486 1.267 0.579 0.497 1.244 0.587 0.267 -4.636 0.007 0.055
O5 0.467 2.348 0.958 0.517 2.376 0.952 -0.023 4.135 1.159 0.054
N6 0.806 0.045 1.208 0.791 0.045 1.181 -0.827 0.705 -2.936 0.046
C7 0.428 -0.796 0.027 0.458 -0.796 0.040 1.450 0.405 0.735 0.027
C8 -0.681 -1.698 0.249 -0.678 -1.694 0.252 -1.858 -1.140 0.425 -0.004
N9 -1.572 -2.428 0.466 -1.556 -2.423 0.435 1.404 1.084 -0.361 0.020
H10 0.953 0.727 -1.523 0.905 0.719 -1.524 -0.790 -0.091 0.651 0.019
H11 1.009 -0.177 2.137 1.036 -0.191 2.128 0.255 -0.426 1.400 0.000
H12 1.278 -1.380 -0.368 1.297 -1.363 -0.357 -0.355 0.331 0.100 0.000

Sum of the work: 0.302 eV. Energy above the relaxed shape: 0.305 eV

ClN1CCCO1

atom x y z x0 y0 z0 Fx Fy Fz work
Cl1 1.504 -1.230 -1.479 1.504 -1.230 -1.479 -0.018 -0.306 -0.036 0.000
N2 0.318 0.191 -1.417 0.422 0.227 -1.429 4.195 2.105 -0.880 0.261
C3 0.711 0.910 -0.154 0.711 0.910 -0.154 -0.713 -0.310 -0.242 0.000
C4 0.006 0.083 0.920 0.006 0.083 0.920 0.012 0.034 0.084 0.000
C5 -1.060 -0.652 0.107 -1.060 -0.652 0.107 -0.497 -0.204 0.595 0.000
O6 -0.878 -0.216 -1.263 -0.878 -0.216 -1.263 -2.859 -1.190 0.814 0.000
H7 0.260 1.895 -0.261 0.260 1.895 -0.261 -0.008 0.024 0.025 0.000
H8 1.784 1.006 -0.028 1.784 1.006 -0.028 -0.047 -0.159 -0.278 0.000
H9 -0.425 0.715 1.691 -0.425 0.715 1.691 -0.050 -0.023 0.007 0.000
H10 0.693 -0.620 1.384 0.693 -0.620 1.384 -0.016 0.019 -0.034 0.000
H11 -0.938 -1.733 0.146 -0.938 -1.733 0.146 0.008 0.041 -0.073 0.000
H12 -2.080 -0.385 0.368 -2.080 -0.385 0.368 -0.005 -0.029 0.020 0.000

Sum of the work: 0.261 eV. Energy above the relaxed shape: 0.236 eV

C/C(=C/CO)N(C)C

atom x y z x0 y0 z0 Fx Fy Fz work
C1 -0.769 -0.605 1.801 -0.760 -0.600 1.815 0.857 -0.158 0.991 0.010
C2 -0.209 -0.547 0.434 -0.207 -0.551 0.418 0.047 -0.775 -1.344 0.012
C3 -0.229 -1.594 -0.409 -0.244 -1.605 -0.403 -1.029 -1.544 1.254 0.020
C4 0.290 -1.694 -1.786 0.295 -1.684 -1.803 0.397 0.772 -1.165 0.015
O5 1.364 -0.803 -2.075 1.356 -0.801 -2.085 -0.012 -0.831 -0.713 0.003
N6 0.331 0.680 -0.071 0.327 0.704 -0.053 0.106 0.844 0.349 0.013
C7 -0.737 1.549 -0.631 -0.724 1.542 -0.625 0.662 -0.563 0.384 0.007
C8 1.107 1.389 0.942 1.091 1.434 0.949 -0.744 1.302 -0.423 0.034
H9 -1.237 -1.559 2.001 -1.245 -1.555 1.993 -0.175 -0.144 -0.120 0.001
H10 0.032 -0.495 2.562 0.025 -0.476 2.562 -0.377 0.022 -0.361 0.002
H11 -1.472 0.186 1.982 -1.491 0.194 1.978 -0.437 0.394 0.084 0.006
H12 -0.730 -2.554 -0.073 -0.729 -2.503 -0.036 0.551 1.305 -0.186 0.030
H13 0.685 -2.691 -1.996 0.660 -2.698 -1.975 -0.188 0.028 0.212 0.004
H14 -0.557 -1.536 -2.508 -0.533 -1.530 -2.511 0.517 -0.080 0.417 0.005
H15 1.260 -0.027 -1.526 1.235 -0.050 -1.477 -0.314 0.369 0.534 0.013
H16 -1.459 1.809 0.141 -1.480 1.830 0.117 -0.277 0.074 0.024 0.003
H17 -0.306 2.466 -1.025 -0.275 2.450 -1.024 0.133 -0.041 -0.005 0.002
H18 -1.206 0.995 -1.435 -1.213 1.009 -1.437 -0.224 0.056 -0.086 0.001
H19 1.580 2.261 0.493 1.573 2.283 0.467 0.080 -0.089 -0.195 0.001
H20 1.866 0.801 1.388 1.863 0.789 1.361 0.668 -0.868 0.184 0.002
H21 0.492 1.796 1.748 0.470 1.814 1.769 -0.238 -0.074 0.167 0.004

Sum of the work: 0.189 eV. Energy above the relaxed shape: 0.192 eV

CC(C)(C)NC(=O)NC#N

atom x y z x0 y0 z0 Fx Fy Fz work
C1 0.548 1.169 -1.411 0.548 1.169 -1.411 -0.015 0.011 -0.016 0.000
C2 0.521 0.639 0.019 0.521 0.639 0.019 -0.013 0.076 -0.031 0.000
C3 1.934 0.311 0.480 1.934 0.311 0.480 -0.031 -0.012 0.004 0.000
C4 -0.115 1.656 0.961 -0.115 1.656 0.961 -0.018 -0.012 0.012 0.000
N5 -0.222 -0.631 0.070 -0.222 -0.631 0.070 -0.222 -0.474 0.031 0.000
C6 -1.518 -0.762 -0.268 -1.518 -0.762 -0.268 -1.226 -0.431 -0.253 0.000
O7 -2.267 0.112 -0.648 -2.267 0.112 -0.648 0.203 0.181 0.022 0.000
N8 -2.096 -2.092 -0.171 -2.018 -2.083 -0.152 7.351 0.253 1.930 0.306
C9 -1.299 -3.126 0.263 -1.299 -3.126 0.263 -1.559 0.849 -0.606 0.000
N10 -0.609 -3.984 0.628 -0.609 -3.984 0.628 0.070 0.147 -0.011 0.000
H11 1.124 2.093 -1.447 1.124 2.093 -1.447 0.004 -0.001 0.006 0.000
H12 1.017 0.444 -2.076 1.017 0.444 -2.076 -0.002 0.000 -0.001 0.000
H13 -0.460 1.374 -1.765 -0.460 1.374 -1.765 0.011 -0.009 0.007 0.000
H14 1.930 -0.073 1.501 1.930 -0.073 1.501 0.005 -0.005 0.005 0.000
H15 2.395 -0.429 -0.175 2.395 -0.429 -0.175 0.010 -0.009 -0.006 0.000
H16 2.544 1.212 0.458 2.544 1.212 0.458 0.005 0.009 0.002 0.000
H17 -0.121 1.274 1.982 -0.121 1.274 1.982 0.000 0.001 -0.003 0.000
H18 0.461 2.580 0.942 0.461 2.580 0.942 0.009 0.005 -0.005 0.000
H19 -1.136 1.873 0.659 -1.136 1.873 0.659 0.005 -0.003 -0.001 0.000
H20 0.279 -1.453 0.365 0.279 -1.453 0.365 -0.003 0.002 0.003 0.000
H21 -2.989 -2.195 -0.385 -2.989 -2.195 -0.385 -4.584 -0.576 -1.088 0.000

Sum of the work: 0.306 eV. Energy above the relaxed shape: 0.290 eV

OB(O)C[C@H](Cl)c1cccs1

atom x y z x0 y0 z0 Fx Fy Fz work
O1 -3.554 -0.258 0.370 -3.589 -0.262 0.370 1.088 2.396 2.260 -0.024
B2 -2.732 -0.700 -0.627 -2.759 -0.689 -0.610 -0.731 1.570 1.568 0.032
O3 -3.351 -1.522 -1.487 -3.315 -1.550 -1.510 1.431 -1.217 -1.848 0.064
C4 -1.249 -0.169 -0.718 -1.234 -0.249 -0.749 -0.223 -3.068 -5.186 0.201
C5 -0.552 0.104 0.477 -0.496 0.133 0.527 2.162 2.102 2.983 0.166
Cl6 -1.213 1.705 1.213 -1.240 1.644 1.231 -0.244 -0.309 0.026 0.013
C7 0.904 0.347 0.398 0.966 0.346 0.360 2.587 -0.041 -0.784 0.095
C8 1.936 -0.113 1.246 1.958 -0.112 1.184 0.355 2.702 -3.967 0.128
C9 3.282 0.294 0.787 3.256 0.269 0.751 -4.793 0.850 -2.721 0.101
C10 3.170 0.984 -0.453 3.219 1.014 -0.393 2.688 -0.172 1.698 0.114
S11 1.594 1.217 -1.007 1.618 1.250 -0.951 -0.692 -0.625 1.063 0.011
H12 -3.156 0.503 1.000 -3.185 0.405 0.931 -1.117 -2.698 -2.398 0.231
H13 -2.691 -1.866 -2.144 -2.699 -1.854 -2.174 -1.241 0.423 0.877 -0.006
H14 -1.190 0.617 -1.540 -1.167 0.587 -1.454 0.131 -0.675 1.226 0.064
H15 -0.664 -1.110 -1.217 -0.662 -1.064 -1.205 -0.989 1.975 0.943 0.050
H16 -0.652 -0.598 1.286 -0.643 -0.616 1.303 -0.629 -0.427 0.156 0.002
H17 1.654 -0.645 2.064 1.758 -0.695 2.071 -0.216 -1.478 2.371 0.034
H18 4.162 0.036 1.225 4.168 0.006 1.261 2.230 -0.529 1.179 0.036
H19 4.092 1.444 -0.955 4.046 1.433 -0.942 -1.797 -0.776 0.553 0.049

Sum of the work: 1.363 eV. Energy above the relaxed shape: 1.397 eV